Computed geometry and vibrations of COC(=O)c1cccc2cc(C#N)[nH]c12, C11H8N2O2 (gas phase, Å, at the energy minimum):

Harmonic vibrations (cm^-1): 57, 95, 96, 106, 159, 168, 179, 248, 270, 288, 345, 392, 428, 451, 506, 525, 565, 582, 582, 633, 679, 680, 755, 766, 807, 813, 840, 880, 940, 951, 988, 998, 1063, 1079, 1156, 1171, 1186, 1209, 1223, 1244, 1321, 1333, 1372, 1384, 1435, 1474, 1483, 1497, 1508, 1530, 1569, 1636, 1662, 1748, 2282, 3069, 3153, 3184, 3191, 3206, 3220, 3267, 3630
Zero-point energy: 4.665 eV
Entropy at 298.15 K (vibrations below 60 cm^-1 counted as 60): 464.0 J/(mol K)
Rotational constants (GHz): 0.976, 0.437, 0.302

23
C11H8N2O2
C -2.8858 -0.8388 2.7672
O -1.5842 -1.0188 2.1950
C -1.3407 -0.2608 1.1231
O -2.1501 0.5185 0.6624
C 0.0035 -0.4625 0.5562
C 0.9340 -1.3517 1.0741
C 2.2019 -1.5024 0.4909
C 2.5708 -0.7686 -0.6223
C 1.6552 0.1394 -1.1707
C 1.6914 1.0378 -2.2792
C 0.4725 1.6678 -2.3069
C -0.0013 2.6511 -3.2157
N -0.3917 3.4517 -3.9568
N -0.3191 1.2096 -1.2754
C 0.3827 0.2791 -0.5726
H -3.6539 -1.0869 2.0401
H -3.0157 0.1909 3.0884
H -2.9239 -1.5140 3.6134
H 0.6677 -1.9343 1.9431
H 2.8981 -2.2055 0.9238
H 3.5497 -0.8940 -1.0635
H 2.4987 1.2073 -2.9692
H -1.2598 1.4850 -1.0454